Bond lengths and angles, computed (isolated molecules, atoms numbered as in the SMILES, hydrogens last)

**Cc1ccc2cccc(C#N)c2c1**

bond: length (Å)
- C1-C2: 1.500
- C2:C3: 1.419
- C3:C4: 1.368
- C4:C5: 1.417
- C5:C6: 1.415
- C6:C7: 1.372
- C7:C8: 1.407
- C8:C9: 1.378
- C9-C10: 1.434
- C10#N11: 1.159
- C9:C12: 1.425
- C12:C13: 1.416
- C13:C2: 1.373
- C12:C5: 1.417

angle: value (degrees)
- C1-C2-C3: 119.5
- C1-C2-C13: 121.6
- C3-C2-C13: 118.9
- C2-C3-C4: 121.2
- C3-C4-C5: 120.7
- C4-C5-C6: 121.9
- C4-C5-C12: 118.5
- C6-C5-C12: 119.6
- C5-C6-C7: 121.0
- C6-C7-C8: 120.1
- C7-C8-C9: 120.1
- C8-C9-C10: 119.5
- C8-C9-C12: 121.2
- C10-C9-C12: 119.3

**Cc1ccc2cccc(CO)c2c1**

bond: length (Å)
- C1-C2: 1.501
- C2:C3: 1.417
- C3:C4: 1.368
- C4:C5: 1.417
- C5:C6: 1.417
- C6:C7: 1.369
- C7:C8: 1.412
- C8:C9: 1.375
- C9-C10: 1.502
- C10-O11: 1.424
- C9:C12: 1.427
- C12:C13: 1.419
- C13:C2: 1.373
- C12:C5: 1.418

angle: value (degrees)
- C1-C2-C3: 119.5
- C1-C2-C13: 121.5
- C3-C2-C13: 119.0
- C2-C3-C4: 120.9
- C3-C4-C5: 120.8
- C4-C5-C6: 121.4
- C4-C5-C12: 118.9
- C6-C5-C12: 119.7
- C5-C6-C7: 120.5
- C6-C7-C8: 119.8
- C7-C8-C9: 121.5
- C8-C9-C10: 119.6
- C8-C9-C12: 119.5
- C10-C9-C12: 120.9

**Cc1ccc2cccc(Cl)c2c1**

bond: length (Å)
- C1-C2: 1.501
- C2:C3: 1.418
- C3:C4: 1.367
- C4:C5: 1.417
- C5:C6: 1.415
- C6:C7: 1.370
- C7:C8: 1.410
- C8:C9: 1.370
- C9-Cl10: 1.734
- C9:C11: 1.420
- C11:C12: 1.417
- C12:C2: 1.372
- C11:C5: 1.420

angle: value (degrees)
- C1-C2-C3: 119.5
- C1-C2-C12: 121.5
- C3-C2-C12: 119.0
- C2-C3-C4: 121.0
- C3-C4-C5: 120.9
- C4-C5-C6: 121.5
- C4-C5-C11: 118.4
- C6-C5-C11: 120.1
- C5-C6-C7: 120.5
- C6-C7-C8: 120.3
- C7-C8-C9: 119.8
- C8-C9-Cl10: 118.5
- C8-C9-C11: 122.0
- Cl10-C9-C11: 119.5

**Cc1ccc2cccc(N)c2c1**

bond: length (Å)
- C1-C2: 1.501
- C2:C3: 1.416
- C3:C4: 1.368
- C4:C5: 1.417
- C5:C6: 1.415
- C6:C7: 1.370
- C7:C8: 1.408
- C8:C9: 1.377
- C9-N10: 1.399
- C9:C11: 1.427
- C11:C12: 1.418
- C12:C2: 1.373
- C11:C5: 1.418

angle: value (degrees)
- C1-C2-C3: 119.6
- C1-C2-C12: 121.7
- C3-C2-C12: 118.7
- C2-C3-C4: 120.9
- C3-C4-C5: 121.2
- C4-C5-C6: 121.4
- C4-C5-C11: 118.5
- C6-C5-C11: 120.1
- C5-C6-C7: 119.8
- C6-C7-C8: 120.7
- C7-C8-C9: 121.1
- C8-C9-N10: 120.9
- C8-C9-C11: 119.5
- N10-C9-C11: 119.5

**Cc1cccc2ccc(C(C)C)cc12**

bond: length (Å)
- C1-C2: 1.502
- C2:C3: 1.374
- C3:C4: 1.412
- C4:C5: 1.369
- C5:C6: 1.416
- C6:C7: 1.417
- C7:C8: 1.369
- C8:C9: 1.417
- C9-C10: 1.510
- C10-C11: 1.528
- C10-C12: 1.528
- C9:C13: 1.374
- C13:C14: 1.419
- C14:C2: 1.427
- C14:C6: 1.419

angle: value (degrees)
- C1-C2-C3: 120.6
- C1-C2-C14: 120.5
- C3-C2-C14: 118.9
- C2-C3-C4: 121.7
- C3-C4-C5: 120.1
- C4-C5-C6: 120.2
- C5-C6-C7: 121.5
- C5-C6-C14: 119.7
- C7-C6-C14: 118.8
- C6-C7-C8: 121.1
- C7-C8-C9: 120.9
- C8-C9-C10: 120.3
- C8-C9-C13: 118.7
- C10-C9-C13: 121.1

**Cc1cccc2ccc(C(N)=O)cc12**

bond: length (Å)
- C1-C2: 1.502
- C2:C3: 1.374
- C3:C4: 1.412
- C4:C5: 1.368
- C5:C6: 1.416
- C6:C7: 1.418
- C7:C8: 1.368
- C8:C9: 1.414
- C9-C10: 1.495
- C10-N11: 1.368
- C10=O12: 1.216
- C9:C13: 1.376
- C13:C14: 1.417
- C14:C2: 1.428
- C14:C6: 1.420

angle: value (degrees)
- C1-C2-C3: 120.6
- C1-C2-C14: 120.6
- C3-C2-C14: 118.8
- C2-C3-C4: 121.6
- C3-C4-C5: 120.3
- C4-C5-C6: 120.2
- C5-C6-C7: 121.3
- C5-C6-C14: 119.4
- C7-C6-C14: 119.2
- C6-C7-C8: 121.1
- C7-C8-C9: 120.0
- C8-C9-C10: 117.4
- C8-C9-C13: 120.1
- C10-C9-C13: 122.6